# Geometry and vibrations of CC(=O)OCOCS(C)(=O)=O, C5H10O5S, calculated (isolated molecules, Å, at the energy minimum)

21
CC(=O)OCOCS(C)(=O)=O
C 0.36 0.59 1.87
O -0.85 0.04 1.44
C 1.84 0.95 0.07
S -1.39 -0.41 -1.12
O 1.46 0.14 1.10
H 0.32 1.68 1.85
O 1.34 2.01 -0.16
H -0.98 1.58 0.03
O -2.26 0.19 -2.09
H -1.55 -2.27 0.31
O -0.02 -0.69 -1.44
H 3.66 -0.16 -0.05
H 0.52 0.20 2.87
H -2.07 -2.61 -1.37
H -2.52 0.81 0.54
C -1.46 0.65 0.33
H 2.50 -0.44 -1.35
C -2.12 -1.91 -0.54
H 3.43 1.07 -1.32
C 2.95 0.32 -0.71
H -3.16 -1.72 -0.27

Vibrational wavenumbers, cm⁻¹: 49, 71, 93, 95, 122, 137, 179, 203, 244, 298, 321, 374, 404, 423, 458, 519, 554, 603, 665, 704, 792, 856, 942, 963, 978, 1009, 1014, 1057, 1074, 1143, 1175, 1204, 1266, 1293, 1334, 1349, 1368, 1383, 1405, 1450, 1457, 1466, 1468, 1482, 1488, 1513, 1809, 3057, 3065, 3070, 3088, 3131, 3152, 3172, 3177, 3181, 3183
Zero-point energy: 428 kJ/mol
Entropy at 298.15 K (vibrations below 60 cm^-1 counted as 60): 460.1 J/(mol K)
Rotational constants (GHz): 1.576, 0.720, 0.624